Calculated bonds broken and formed (isolated molecules, 298.15 K, bond dissociation enthalpies in kcal/mol, ±0.5 kcal/mol)

COCC=CCC(C)(C)C + CCl (chloromethane) → CC=CCC(C)(C)C + COCCl
Broken: C-C in COCC=CCC(C)(C)C 97.5, C-Cl in CCl (chloromethane) 83.6
Formed: C-C in CC=CCC(C)(C)C 101.5, C-Cl in COCCl 83.4
ΔH = 181.1 - 184.9 = -3.8 kcal/mol

COCC=CCC(C)C + C (methane) → CC (ethane) + CC(C)CC=CCO
Broken: C-O in COCC=CCC(C)C 83.8, C-H in C (methane) 104.7
Formed: C-C in CC (ethane) 90.0, O-H in CC(C)CC=CCO 105.5
ΔH = 188.5 - 195.5 = -7.0 kcal/mol